Enthalpies of isomers (computed, gas phase, 298.15 K)

**C9H17N5O2S3 (±3 kJ/mol)**

| isomer | enthalpy above the lowest of these (kJ/mol) |
| --- | --- |
| CN(C)CN([C@H]1C[C@H](S)[C@H](O)S1)[C@H](O)c1nnsn1 | 147.3 |
| CS[C@H]1CCCN(CNc2ncsn2)[C@@H]1S(N)(=O)=O | 0.0 |

**C13H21F3 (±1.1 kJ/mol)**

| isomer | enthalpy above the lowest of these (kJ/mol) |
| --- | --- |
| C[C@H]1CCCC[C@H]2C[C@H](C)[C@]2(C(F)(F)F)C1 | 15.7 |
| C[C@H]1CCCC[C@@H]2C[C@H](C)[C@]2(C(F)(F)F)C1 | 7.9 |
| C[C@H]1CCCC[C@H]2C[C@@H](C)[C@@]2(C(F)(F)F)C1 | 0.9 |
| C[C@H]1CCCC[C@H]2C[C@H](C)[C@@]2(C(F)(F)F)C1 | 0.0 |

**C12H10F3N5OS (±1.3 kJ/mol)**

| isomer | enthalpy above the lowest of these (kJ/mol) |
| --- | --- |
| O=C(N[C@H]1[C@@H]2CCS[C@@H]21)c1cncc2c1nnn2C(F)(F)F | 1.9 |
| O=C(N[C@H]1[C@H]2CCS[C@H]21)c1cncc2c1nnn2C(F)(F)F | 0.0 |

**C6H8ClNO3 (±0.9 kJ/mol)**

| isomer | enthalpy above the lowest of these (kJ/mol) |
| --- | --- |
| O=C1[C@H](CCl)CC[C@@H]1[N+](=O)[O-] | 1.0 |
| O=C1[C@H](CCl)CC[C@H]1[N+](=O)[O-] | 0.0 |

**C11H7N11OS (±1.4 kJ/mol)**

| isomer | enthalpy above the lowest of these (kJ/mol) |
| --- | --- |
| N#C/C(=N\c1cnnc([C@](N)(O)c2ncccn2)n1)c1nnsn1 | 0.0 |
| N#C/C(=N/c1cnnc([C@](N)(O)c2ncccn2)n1)c1nnsn1 | 1.0 |

**C4H4N2O (±1.4 kJ/mol)**

| isomer | enthalpy above the lowest of these (kJ/mol) |
| --- | --- |
| O=Cn1cccn1 | 0.0 |
| C=Cc1nnco1 | 75.0 |
| O=Cc1cn[nH]c1 | 17.3 |
| Oc1ccnnc1 | 57.6 |
| C=Cc1ncno1 | 101.1 |
| C=Cc1cnno1 | 165.0 |
| C=Cc1ncon1 | 102.7 |
| Oc1cccnn1 | 27.8 |